# Isomers, computed (isolated molecules, 298.15 K, machine-learned potential, ±1.4 kJ/mol)

## C18H24N2O4

isomer: enthalpy above the lowest of these (kJ/mol)
- Cc1ccccc1O[C@]1(C[N+](=O)[O-])CC[C@H]2CCC[C@@]2(/C=N\O)C1: 0
- Cc1ccccc1O[C@]1(C[N+](=O)[O-])CC[C@H]2CCC[C@@]2(/C=N/O)C1: 3
- Cc1ccccc1O[C@]1(C[N+](=O)[O-])CC[C@@H]2CCC[C@@]2(/C=N/O)C1: 7
- Cc1ccccc1O[C@]1(C[N+](=O)[O-])CC[C@@H]2CCC[C@]2(/C=N\O)C1: 9

## C8H14NO2P

- C=C[C@H](O/C=C/C(N)=O)P(C)C: 0
- C=C[C@H](O/C=C\C(N)=O)P(C)C: 5

## C3H2Cl2O2

- O=C(Cl)CC(=O)Cl: 0
- O=C(Cl)C(=O)CCl: 56